Distorted molecules: computed positions (Å) and forces (eV/Å, ±0.009); atoms in the order of the SMILES, hydrogens last

N#Cc1ccc(/C=C\C=C/[C@H]2CO2)cc1

Energy above the relaxed shape: 0.540 eV

{"atoms": ["N", "C", "C", "C", "C", "C", "C", "C", "C", "C", "C", "C", "O", "C", "C", "H", "H", "H", "H", "H", "H", "H", "H", "H", "H", "H"],
 "positions": [[-1.85, -1.052, 6.029], [-1.718, -0.684, 4.938], [-1.554, -0.231, 3.588], [-2.663, 0.194, 2.855], [-2.495, 0.635, 1.553], [-1.232, 0.644, 0.949], [-1.105, 1.123, -0.433], [-0.288, 0.639, -1.389], [0.559, -0.537, -1.276], [1.502, -0.903, -2.161], [1.902, -0.156, -3.362], [3.283, -0.231, -3.852], [2.248, -0.964, -4.499], [-0.128, 0.236, 1.706], [-0.283, -0.201, 3.012], [-3.644, 0.179, 3.309], [-3.354, 0.968, 0.986], [-1.761, 1.941, -0.702], [-0.31, 1.141, -2.347], [0.39, -1.184, -0.426], [2.042, -1.83, -2.002], [1.335, 0.729, -3.619], [3.768, 0.762, -4.534], [3.999, -0.833, -3.308], [0.862, 0.289, 1.277], [0.574, -0.509, 3.593]],
 "forces": [[0.004, 0.01, -0.026], [-0.007, -0.016, 0.039], [0.029, 0.003, -0.011], [-0.037, -0.001, -0.003], [0.017, 0.008, -0.018], [-0.013, 0.008, -0.001], [0.019, -0.04, 0.018], [0.02, -0.03, 0.015], [-0.036, 0.052, 0.004], [0.032, -0.037, -0.001], [-0.021, 0.175, 0.001], [1.096, 2.748, -2.101], [0.262, 0.089, 0.042], [0.01, 0.002, -0.023], [-0.005, -0.011, 0.037], [0.017, 0.001, -0.003], [0.001, -0.003, 0.005], [-0.02, 0.026, -0.008], [-0.002, 0.011, -0.02], [0.003, -0.008, 0.004], [-0.005, 0.007, -0.002], [0.006, -0.006, 0.005], [-1.476, -3.1, 2.16], [0.12, 0.107, -0.112], [-0.005, 0.0, 0.002], [-0.007, 0.002, -0.006]]}

O=C(O)C/C=C/C=C\C=C\CC(=O)O

Energy above the relaxed shape: 1.975 eV

{"atoms": ["O", "C", "O", "C", "C", "C", "C", "C", "C", "C", "C", "C", "O", "O", "H", "H", "H", "H", "H", "H", "H", "H", "H", "H", "H", "H"],
 "positions": [[-3.94, 2.992, 1.971], [-3.116, 2.692, 2.676], [-2.784, 3.471, 3.736], [-2.364, 1.447, 2.641], [-2.411, 0.712, 1.427], [-1.416, 0.233, 0.644], [-1.629, -0.542, -0.53], [-0.656, -0.913, -1.364], [0.705, -0.659, -1.295], [1.574, -1.163, -2.039], [3.187, -0.9, -1.948], [3.952, -2.162, -2.001], [3.533, -3.27, -2.348], [5.259, -1.978, -1.698], [-3.386, 4.326, 3.735], [-2.558, 0.931, 3.58], [-1.195, 1.713, 2.779], [-3.501, 0.414, 1.176], [-0.447, 0.631, 0.949], [-2.605, -0.783, -0.832], [-0.917, -1.497, -2.256], [1.097, -0.047, -0.485], [1.346, -1.744, -2.919], [3.465, -0.288, -2.724], [3.302, -0.412, -1.014], [5.624, -2.887, -1.836]],
 "forces": [[-5.941, 1.978, -5.563], [3.942, -0.348, 4.756], [-0.888, 2.41, 0.814], [5.426, 1.028, 2.151], [-3.306, -2.81, -2.437], [-0.556, 1.797, 1.807], [0.907, 0.307, -0.133], [-1.783, -1.067, -1.656], [-0.937, 2.931, 4.739], [6.927, -2.17, -4.719], [-4.439, -1.734, 1.503], [-0.091, -2.21, -0.841], [0.618, 2.051, 0.719], [-0.118, -1.189, -0.211], [1.671, -2.744, -0.278], [-0.308, -0.469, -0.171], [-2.38, -0.184, 0.026], [1.785, 0.324, -0.014], [0.203, -0.577, -0.409], [-1.268, -0.291, 0.091], [-0.234, 0.187, 0.392], [-0.313, 0.079, 0.149], [-0.314, -0.341, 0.027], [0.789, 1.5, -1.792], [0.671, 0.571, 0.821], [-0.063, 0.97, 0.228]]}